**Proton affinities, computed (gas phase, 298.15 K, ±2 kJ/mol)**

CC(=O)NCC(=O)Nc1cccc(C=O)c1:

| ion formed | atom | proton affinity (kJ/mol) |
| --- | --- | --- |
| CC(=[OH+])NCC(=O)Nc1cccc(C=O)c1 | O | 910.0 |
| CC(=O)NCC(=[OH+])Nc1cccc(C=O)c1 | O | 910.0 |
| CC(=O)NCC(=O)Nc1cccc(C=[OH+])c1 | O | 868.0 |

CSc1cnccc1Cc1ccccc1:

| ion formed | atom | proton affinity (kJ/mol) |
| --- | --- | --- |
| CSc1c[nH+]ccc1Cc1ccccc1 | N | 959.2 |
| C[SH+]c1cnccc1Cc1ccccc1 | S | 851.6 |

O=[N+]([O-])c1cnc(CO)nc1:

| ion formed | atom | proton affinity (kJ/mol) |
| --- | --- | --- |
| O=[N+]([O-])c1cnc(CO)[nH+]c1 | N | 869.2 |

CC1C2C1C2P(C)C:

| ion formed | atom | proton affinity (kJ/mol) |
| --- | --- | --- |
| CC1C2C1C2[PH+](C)C | P | 966.8 |

CN(CNO)c1cc(C(=O)Nc2nccnn2)ncc1O:

| ion formed | atom | proton affinity (kJ/mol) |
| --- | --- | --- |
| CN(CNO)c1cc(C(=O)Nc2nccn[nH+]2)ncc1O | N | 992.0 |
| CN(CNO)c1cc(C(=O)Nc2nccnn2)[nH+]cc1O | N | 989.4 |
| CN(CNO)c1cc(C(=O)Nc2nncc[nH+]2)ncc1O | N | 956.7 |
| CN(CNO)c1cc(C(=O)Nc2ncc[nH+]n2)ncc1O | N | 922.6 |
| CN(CNO)c1cc(C(=[OH+])Nc2nccnn2)ncc1O | O | 920.2 |
| C[NH+](CNO)c1cc(C(=O)Nc2nccnn2)ncc1O | N | 910.8 |
| CN(C[NH2+]O)c1cc(C(=O)Nc2nccnn2)ncc1O | N | 880.1 |

COc1cccc(OCOC(C)=O)c1:

| ion formed | atom | proton affinity (kJ/mol) |
| --- | --- | --- |
| COc1cccc(OCOC(C)=[OH+])c1 | O | 850.0 |
| COc1cccc([OH+]COC(C)=O)c1 | O | 822.9 |
| C[OH+]c1cccc(OCOC(C)=O)c1 | O | 793.7 |
| COc1cccc(OC[OH+]C(C)=O)c1 | O | 768.2 |